**Calculated bonds broken and formed (isolated molecules, 298.15 K, bond dissociation enthalpies in kJ/mol, ±2 kJ/mol)**

C=NOC(=O)CC(=C)C + N → C=C(C)CN + C=NOC=O: ΔH 56.6 kJ/mol
  broken: C-C in C=NOC(=O)CC(=C)C 324.7, N-H in N 448.6
  formed: C-N in C=C(C)CN 304.1, C-H in C=NOC=O 412.6